**Deprotonation enthalpy by substituent (calculated, isolated molecules, 298.15 K, ±2 kJ/mol)**

substituent	molecule	product	deprotonation enthalpy (kJ/mol)
carboxy	O=C(O)CC(=O)OCc1ccccc1	O=C(O)[CH-]C(=O)OCc1ccccc1	1394.8
nitro	O=C(C[N+](=O)[O-])OCc1ccccc1	O=C([CH-][N+](=O)[O-])OCc1ccccc1	1395.5
formyl	O=CCC(=O)OCc1ccccc1	O=C[CH-]C(=O)OCc1ccccc1	1406.0
methylsulfonyl	CS(=O)(=O)CC(=O)OCc1ccccc1	CS(=O)(=O)[CH-]C(=O)OCc1ccccc1	1420.3
acetyl	CC(=O)CC(=O)OCc1ccccc1	CC(=O)[CH-]C(=O)OCc1ccccc1	1424.8
carbamoyl	NC(=O)CC(=O)OCc1ccccc1	NC(=O)[CH-]C(=O)OCc1ccccc1	1431.2
diazomethyl	[N-]=[N+]=CCC(=O)OCc1ccccc1	[N-]=[N+]=C[CH-]C(=O)OCc1ccccc1	1475.8
acetamido	CC(=O)NCC(=O)OCc1ccccc1	CC(=O)N[CH-]C(=O)OCc1ccccc1	1492.9
bromo	O=C(CBr)OCc1ccccc1	O=C([CH-]Br)OCc1ccccc1	1493.4
fluoro	O=C(CF)OCc1ccccc1	O=C([CH-]F)OCc1ccccc1	1530.1
methoxy	COCC(=O)OCc1ccccc1	CO[CH-]C(=O)OCc1ccccc1	1534.8
ethyl	CCCC(=O)OCc1ccccc1	CC[CH-]C(=O)OCc1ccccc1	1537.0